Effects of one substituent (computed, gas phase, 298.15 K, machine-learned potential, ±0.6 kcal/mol)

**Addition of hydrogen cyanide to the carbonyl group with C#N**

substituent: molecule, product, reaction enthalpy (kcal/mol)
H: Nc1ccc(CC=O)cc1, N#CC(O)Cc1ccc(N)cc1, -15.2
allyl: C=CCC(=O)Cc1ccc(N)cc1, C=CCC(O)(C#N)Cc1ccc(N)cc1, -13.5
hydroxymethyl: Nc1ccc(CC(=O)CO)cc1, N#CC(O)(CO)Cc1ccc(N)cc1, -11.8
vinyl: C=CC(=O)Cc1ccc(N)cc1, C=CC(O)(C#N)Cc1ccc(N)cc1, -11.1
phenyl: Nc1ccc(CC(=O)c2ccccc2)cc1, N#CC(O)(Cc1ccc(N)cc1)c1ccccc1, -10.2
propynyl: CC#CC(=O)Cc1ccc(N)cc1, CC#CC(O)(C#N)Cc1ccc(N)cc1, -8.9

**Bond dissociation enthalpy**

substituent: molecule, product, bond dissociation enthalpy (kcal/mol)
4-cyanophenyl: CC#CCCCc1ccc(C#N)cc1, [CH2]CC#CC + [CH2]c1ccc(C#N)cc1, 78.9
formyl: CC#CCCCC=O, [CH2]CC#CC + [CH2]C=O, 84.3
hydroxy: CC#CCCCO, [CH2]CC#CC + [CH2]O, 88.1
phenoxy: CC#CCCCOc1ccccc1, [CH2]CC#CC + [CH2]Oc1ccccc1, 89.6
ethyl: CC#CCCCCC, [CH2]CC#CC + [CH2]CC, 89.9
chloro: CC#CCCCCl, [CH2]CC#CC + [CH2]Cl, 90.1
2-oxopropyl: CC#CCCCCC(C)=O, [CH2]CC#CC + [CH2]CC(C)=O, 90.3
H: CC#CCCC, [CH2]CC#CC + [CH3], 90.5
benzyl: CC#CCCCCc1ccccc1, [CH2]CC#CC + [CH2]Cc1ccccc1, 90.7
nitro: CC#CCCC[N+](=O)[O-], [CH2]CC#CC + [CH2][N+](=O)[O-], 92.1